Electron affinities of radicals (computed, gas phase, 298.15 K, from a machine-learned potential, ±0.02 eV)

{"radical": "[CH2]C(=O)NCC(CC=O)N(C)C", "anion": "[CH2-]C(=O)NCC(CC=O)N(C)C", "electron_affinity_ev": 1.829}
{"radical": "CS(=O)(=O)O[CH]C(=O)O", "anion": "CS(=O)(=O)O[CH-]C(=O)O", "electron_affinity_ev": 2.561}
{"radical": "CC(=O)NCC([CH]C=O)N(C)C", "anion": "CC(=O)NCC([CH-]C=O)N(C)C", "electron_affinity_ev": 2.619}
{"radical": "CC(=O)[N]CC(CC=O)N(C)C", "anion": "CC(=O)[N-]CC(CC=O)N(C)C", "electron_affinity_ev": 2.987}
{"radical": "[CH2]S(=O)(=O)OCC(=O)O", "anion": "[CH2-]S(=O)(=O)OCC(=O)O", "electron_affinity_ev": 3.133}
{"radical": "CS(=O)(=O)OCC([O])=O", "anion": "CS(=O)(=O)OCC(=O)[O-]", "electron_affinity_ev": 4.321}